Computed vibrations of CC(C)(C)COC(=N)C[C@H]1CO1, C9H17NO2 (isolated molecules, harmonic):

Frequencies (harmonic, cm-1): 26, 47, 66, 79, 110, 162, 193, 226, 244, 265, 269, 276, 337, 357, 378, 411, 413, 460, 523, 577, 691, 779, 795, 871, 885, 923, 941, 947, 954, 958, 962, 964, 980, 1032, 1069, 1083, 1104, 1127, 1141, 1166, 1178, 1242, 1252, 1261, 1285, 1305, 1312, 1324, 1386, 1401, 1402, 1425, 1442, 1461, 1471, 1486, 1493, 1495, 1502, 1512, 1517, 1529, 1536, 1709, 3026, 3028, 3032, 3042, 3052, 3090, 3099, 3101, 3102, 3104, 3108, 3114, 3118, 3122, 3136, 3210, 3526
Zero-point energy: 159.7 kcal/mol
Entropy at 298.15 K (vibrations below 60 cm^-1 counted as 60): 486.1 J/(mol K)
Rotational constants (GHz): 2.648, 0.352, 0.339